# Conformers, calculated (gas phase, atoms numbered as in the SMILES, hydrogens last, from a machine-learned potential, ±0.004 eV)

## C=C[C@@H](O)S/C=C\c1ccco1

conformer,shape,ΔE (eV)
1,C1-C2-C3-O4 -2°; C2-C3-O4-H17 173°; C2-C3-S5-C6 -60°; C3-S5-C6-C7 177°; C6-C7-C8-C9 2°,0.000
2,C1-C2-C3-O4 -5°; C2-C3-O4-H17 170°; C2-C3-S5-C6 -61°; C3-S5-C6-C7 -177°; C6-C7-C8-C9 179°,0.014
3,C1-C2-C3-O4 120°; C2-C3-O4-H17 66°; C2-C3-S5-C6 179°; C3-S5-C6-C7 -174°; C6-C7-C8-C9 -1°,0.059
4,C1-C2-C3-O4 125°; C2-C3-O4-H17 174°; C2-C3-S5-C6 -65°; C3-S5-C6-C7 166°; C6-C7-C8-C9 4°,0.067
5,C1-C2-C3-O4 117°; C2-C3-O4-H17 69°; C2-C3-S5-C6 178°; C3-S5-C6-C7 -178°; C6-C7-C8-C9 -180°,0.078

## C=C[C@@H](O)S/C=C/c1cccs1

conformer,shape,ΔE (eV)
1,C1-C2-C3-O4 -5°; C2-C3-O4-H17 171°; C2-C3-S5-C6 -60°; C3-S5-C6-C7 -176°; C6-C7-C8-C9 -179°,0.000
2,C1-C2-C3-O4 1°; C2-C3-O4-H17 67°; C2-C3-S5-C6 172°; C3-S5-C6-C7 -151°; C6-C7-C8-C9 -176°,0.005
3,C1-C2-C3-O4 -4°; C2-C3-O4-H17 175°; C2-C3-S5-C6 -58°; C3-S5-C6-C7 151°; C6-C7-C8-C9 -18°,0.038
4,C1-C2-C3-O4 1°; C2-C3-O4-H17 66°; C2-C3-S5-C6 171°; C3-S5-C6-C7 -152°; C6-C7-C8-C9 8°,0.048

## C=C[C@@H](O)S/C=C\c1cccs1

conformer,shape,ΔE (eV)
1,C1-C2-C3-O4 -4°; C2-C3-O4-H17 172°; C2-C3-S5-C6 -61°; C3-S5-C6-C7 -177°; C6-C7-C8-C9 1°,0.000
2,C1-C2-C3-O4 2°; C2-C3-O4-H17 67°; C2-C3-S5-C6 173°; C3-S5-C6-C7 -175°; C6-C7-C8-C9 -3°,0.014
3,C1-C2-C3-O4 122°; C2-C3-O4-H17 66°; C2-C3-S5-C6 179°; C3-S5-C6-C7 -173°; C6-C7-C8-C9 -3°,0.061
4,C1-C2-C3-O4 123°; C2-C3-O4-H17 175°; C2-C3-S5-C6 -65°; C3-S5-C6-C7 164°; C6-C7-C8-C9 10°,0.069

## C=C[C@@H](OC(C)=O)S/C=C/B(O)O

conformer,shape,ΔE (eV)
1,C1-C2-C3-O4 125°; C2-C3-O4-C5 -143°; C3-O4-C5-C6 -178°; C2-C3-S8-C9 170°; C3-S8-C9-C10 155°,0.000
2,C1-C2-C3-O4 126°; C2-C3-O4-C5 -133°; C3-O4-C5-C6 -178°; C2-C3-S8-C9 171°; C3-S8-C9-C10 168°,0.132
3,C1-C2-C3-O4 114°; C2-C3-O4-C5 -92°; C3-O4-C5-C6 -179°; C2-C3-S8-C9 172°; C3-S8-C9-C10 172°,0.144
4,C1-C2-C3-O4 125°; C2-C3-O4-C5 -94°; C3-O4-C5-C6 178°; C2-C3-S8-C9 64°; C3-S8-C9-C10 168°,0.203

## C=C[C@@H](OC(C)=O)S/C=C\CC

conformer,shape,ΔE (eV)
1,C1-C2-C3-O4 -3°; C2-C3-O4-C5 -136°; C3-O4-C5-C6 -176°; C2-C3-S8-C9 166°; C3-S8-C9-C10 148°,0.000
2,C1-C2-C3-O4 127°; C2-C3-O4-C5 -137°; C3-O4-C5-C6 -178°; C2-C3-S8-C9 175°; C3-S8-C9-C10 150°,0.024
3,C1-C2-C3-O4 124°; C2-C3-O4-C5 -137°; C3-O4-C5-C6 -177°; C2-C3-S8-C9 174°; C3-S8-C9-C10 146°,0.024
4,C1-C2-C3-O4 124°; C2-C3-O4-C5 -151°; C3-O4-C5-C6 -175°; C2-C3-S8-C9 -57°; C3-S8-C9-C10 149°,0.036
5,C1-C2-C3-O4 125°; C2-C3-O4-C5 -151°; C3-O4-C5-C6 -175°; C2-C3-S8-C9 -57°; C3-S8-C9-C10 150°,0.038